Calculated isomers (gas phase, 298.15 K, machine-learned potential, ±0.3 kcal/mol):

C4H8F2O:

isomer: ΔH relative to the lowest isomer listed (kcal/mol)
C[C@@H](O)CC(F)F: 0.0
CC[C@@H](O)C(F)F: 1.4
C[C@@H](CO)C(F)F: 3.0
COCCC(F)F: 13.3
CCOCC(F)F: 13.5

C11H24N2:

CN(C)[C@@H]1CCC[C@H](C(C)(C)C)N1: 0.0
CN(C)[C@@H]1CCC[C@@H](C(C)(C)C)N1: 1.8

C11H12N4OS:

OCC/C=C/c1n[nH]c(/C=N/c2cccs2)n1: 0.0
OCC/C=C\c1n[nH]c(/C=N/c2cccs2)n1: 0.5
OCC/C=C/c1n[nH]c(/C=N\c2cccs2)n1: 4.7
OCC/C=C\c1n[nH]c(/C=N\c2cccs2)n1: 4.9

C15H28BrN3O:

C[C@@]1(NC[C@@H]2NCCCO2)CC[C@@H](Br)C[C@@H]2NCC[C@@H]21: 0.0
C[C@@]1(NC[C@@H]2NCCCO2)CC[C@@H](Br)C[C@H]2NCC[C@H]21: 4.4
C[C@@]1(NC[C@@H]2NCCCO2)CC[C@@H](Br)C[C@@H]2NCC[C@H]21: 7.1